## Proton affinities (computed, isolated molecules, 298.15 K, machine-learned potential, ±0.6 kcal/mol)

### CSc1cc(Cc2ccccc2)oc1CN

| ion formed | atom | proton affinity (kcal/mol) |
| --- | --- | --- |
| CSc1cc(Cc2ccccc2)oc1C[NH3+] | N | 223.3 |

### CSc1cc(Cl)c(N(C)C)o1

| ion formed | atom | proton affinity (kcal/mol) |
| --- | --- | --- |
| CSc1cc(Cl)c([NH+](C)C)o1 | N | 218.5 |
| C[SH+]c1cc(Cl)c(N(C)C)o1 | S | 201.6 |

### CSc1cc(N(C)C)c(Cc2ccccc2)o1

| ion formed | atom | proton affinity (kcal/mol) |
| --- | --- | --- |
| CSc1cc([NH+](C)C)c(Cc2ccccc2)o1 | N | 234.3 |
| C[SH+]c1cc(N(C)C)c(Cc2ccccc2)o1 | S | 203.0 |

### CSc1cc(N(C)C)c(NC(C)=O)o1

| ion formed | atom | proton affinity (kcal/mol) |
| --- | --- | --- |
| CSc1cc([NH+](C)C)c(NC(C)=O)o1 | N | 238.3 |
| C[SH+]c1cc(N(C)C)c(NC(C)=O)o1 | S | 201.0 |

### CSc1cc(N(C)C)oc1F

| ion formed | atom | proton affinity (kcal/mol) |
| --- | --- | --- |
| CSc1cc([NH+](C)C)oc1F | N | 213.2 |
| C[SH+]c1cc(N(C)C)oc1F | S | 202.0 |

### CSc1cc(OC(C)=O)oc1N

| ion formed | atom | proton affinity (kcal/mol) |
| --- | --- | --- |
| CSc1cc(OC(C)=O)oc1[NH3+] | N | 207.1 |
| C[SH+]c1cc(OC(C)=O)oc1N | S | 205.2 |
| CSc1cc(OC(C)=[OH+])oc1N | O | 197.6 |